Calculated isomers (isolated molecules, 298.15 K):

**C12H10FN3O4S2 (±0.3 kcal/mol)**

isomer: relative enthalpy (kcal/mol)
- CC(=O)OC(=O)c1nnsc1C#CC(=O)N[C@@H]1CS[C@H](F)C1: 0.0
- CC(=O)OC(=O)c1nnsc1C#CC(=O)N[C@@H]1CS[C@@H](F)C1: 1.3

**C6H9ClO2S (±0.2 kcal/mol)**

- CS[C@@H](O)/C=C/C(=O)CCl: 0.0
- CS[C@@H](O)/C=C\C(=O)CCl: 1.7

**C15H25FN2O3S2 (±0.3 kcal/mol)**

- C[C@@]1(F)CCC[C@@H](NCS(=O)(=O)c2sccc2NCCCO)C1: 0.0
- C[C@@]1(F)CCC[C@H](NCS(=O)(=O)c2sccc2NCCCO)C1: 0.5

**C11H12O3 (±0.2 kcal/mol)**

- O=C(O)C[C@@H](O)/C=C/c1ccccc1: 0.0
- O=C(O)C[C@@H](O)/C=C\c1ccccc1: 2.4

**C5H4N2O (±0.4 kcal/mol)**

- C#Cc1cc(O)n[nH]1: 34.5
- N#CCc1cnco1: 3.7
- C#Cc1cc(O)[nH]n1: 38.9
- Cc1cnc(C#N)o1: 1.9
- C#Cc1nc(O)c[nH]1: 24.2
- O=Cc1cnccn1: 0.0

**C3H8BNO2 (±0.17 kcal/mol)**

- CC/N=C\B(O)O: 8.2
- CC/N=C/B(O)O: 0.0